Relaxed molecules, calculated positions (Å). Atoms in the order of the SMILES, hydrogens last

18
C8H8O2
O -3.543 0.014 1.882
C -3.076 0.530 0.891
C -1.705 0.315 0.416
C -1.288 0.910 -0.706
C 0.073 0.764 -1.322
C 1.029 -0.036 -0.518
C 1.510 -1.300 -0.624
C 2.373 -1.501 0.503
C 2.346 -0.344 1.204
O 1.532 0.564 0.598
H -3.686 1.212 0.268
H -1.070 -0.336 1.002
H -1.984 1.551 -1.240
H 0.488 1.759 -1.501
H -0.032 0.298 -2.303
H 1.277 -2.001 -1.405
H 2.932 -2.384 0.752
H 2.825 -0.014 2.106

Bonds of each atom but hydrogen, with their lengths:
O1: C2 1.211
C2: O1 1.211, C3 1.467, H11 1.107
C3: C2 1.467, C4 1.337, H12 1.082
C4: C3 1.337, C5 1.501, H13 1.086
C5: C4 1.501, C6 1.483, H14 1.093, H15 1.091
C6: C5 1.483, C7 1.357, O10 1.363
C7: C6 1.357, C8 1.434, H16 1.075
C8: C7 1.434, C9 1.353, H17 1.074
C9: C8 1.353, O10 1.362, H18 1.073
O10: C6 1.363, C9 1.362

Double bonds: O1=C2, C3=C4
Aromatic bonds: C6:C7, C6:O10, C7:C8, C8:C9, C9:O10

SMILES: O=C/C=C/Cc1ccco1

---

26
C10H15F
F 0.995 -0.373 -2.720
C 0.140 0.556 -2.131
C -0.649 -0.094 -1.021
C -1.654 0.892 -0.431
C -2.617 0.165 0.501
C -1.894 -0.787 1.410
C -0.628 -1.163 1.225
C 0.234 -0.689 0.085
C 1.298 0.254 0.606
C 2.654 0.308 -0.041
C 2.490 -0.331 1.310
H -0.525 0.922 -2.913
H 0.755 1.377 -1.763
H -1.214 -0.920 -1.465
H -1.121 1.667 0.126
H -2.209 1.396 -1.226
H -3.181 0.884 1.099
H -3.357 -0.385 -0.087
H -2.445 -1.181 2.256
H -0.161 -1.831 1.941
H 0.757 -1.555 -0.334
H 0.926 1.183 1.020
H 3.156 1.263 -0.089
H 2.819 -0.340 -0.889
H 2.882 0.187 2.171
H 2.551 -1.409 1.362

Bonds of each atom but hydrogen, with their lengths:
F1: C2 1.393
C2: F1 1.393, C3 1.509, H12 1.090, H13 1.090
C3: C2 1.509, C4 1.527, C8 1.535, H14 1.095
C4: C3 1.527, C5 1.525, H15 1.093, H16 1.093
C5: C4 1.525, C6 1.502, H17 1.092, H18 1.094
C6: C5 1.502, C7 1.334, H19 1.084
C7: C6 1.334, C8 1.506, H20 1.085
C8: C3 1.535, C7 1.506, C9 1.514, H21 1.095
C9: C8 1.514, C10 1.503, C11 1.503, H22 1.083
C10: C9 1.503, C11 1.503, H23 1.080, H24 1.080
C11: C9 1.503, C10 1.503, H25 1.079, H26 1.081

Double bond: C6=C7

SMILES: FC[C@@H]1CCC=C[C@@H]1C1CC1

---

26
C10H12N2O2
C 1.002 4.078 -0.143
O 1.468 2.785 -0.468
C 0.599 1.779 -0.011
C 1.173 0.440 -0.475
O 1.401 0.493 -1.864
C 2.457 0.207 0.236
N 3.446 0.034 0.809
C 0.189 -0.667 -0.164
C -0.755 -1.040 -1.118
C -1.711 -2.001 -0.824
C -1.748 -2.607 0.434
N -2.746 -3.529 0.747
C -0.801 -2.230 1.388
C 0.158 -1.274 1.088
H 1.715 4.789 -0.547
H 0.936 4.206 0.940
H 0.018 4.260 -0.583
H 0.508 1.793 1.080
H -0.396 1.889 -0.456
H 1.793 1.357 -2.038
H -0.726 -0.588 -2.097
H -2.435 -2.286 -1.576
H -2.507 -4.163 1.491
H -3.124 -4.019 -0.046
H -0.811 -2.694 2.365
H 0.897 -1.014 1.835

Bonds of each atom but hydrogen, with their lengths:
C1: O2 1.412, H15 1.085, H16 1.093, H17 1.093
O2: C1 1.412, C3 1.406
C3: O2 1.406, C4 1.529, H18 1.095, H19 1.096
C4: C3 1.529, O5 1.409, C6 1.486, C8 1.513
O5: C4 1.409, H20 0.965
C6: C4 1.486, N7 1.156
N7: C6 1.156
C8: C4 1.513, C9 1.393, C14 1.392
C9: C8 1.393, C10 1.387, H21 1.079
C10: C9 1.387, C11 1.397, H22 1.082
C11: C10 1.397, N12 1.394, C13 1.396
N12: C11 1.394, H23 1.006, H24 1.006
C13: C11 1.396, C14 1.387, H25 1.082
C14: C8 1.392, C13 1.387, H26 1.082

Triple bond: C6#N7
Aromatic bonds: C8:C9, C8:C14, C9:C10, C10:C11, C11:C13, C13:C14

SMILES: COC[C@@](O)(C#N)c1ccc(N)cc1

---

21
C5H9F3N2O2
C 1.955 0.429 2.468
O 1.079 1.098 1.560
C 0.266 0.292 0.851
C -0.619 1.126 -0.042
O -0.339 0.734 -1.397
C -1.115 1.324 -2.318
F -0.752 0.881 -3.506
F -2.413 1.052 -2.142
F -0.999 2.655 -2.307
N 0.297 -0.965 0.971
C -0.607 -1.786 0.163
N 0.030 -2.389 -0.983
H 2.518 1.215 2.957
H 2.616 -0.244 1.928
H 1.382 -0.148 3.191
H -1.671 0.947 0.180
H -0.385 2.178 0.094
H -1.474 -1.225 -0.190
H -0.969 -2.581 0.811
H 0.367 -1.665 -1.603
H 0.833 -2.926 -0.684

Bonds of each atom but hydrogen, with their lengths:
C1: O2 1.428, H13 1.083, H14 1.087, H15 1.088
O2: C1 1.428, C3 1.347
C3: O2 1.347, C4 1.509, N10 1.263
C4: C3 1.509, O5 1.438, H16 1.090, H17 1.086
O5: C4 1.438, C6 1.341
C6: O5 1.341, F7 1.319, F8 1.338, F9 1.336
F7: C6 1.319
F8: C6 1.338
F9: C6 1.336
N10: C3 1.263, C11 1.464
C11: N10 1.464, N12 1.443, H18 1.091, H19 1.088
N12: C11 1.443, H20 1.011, H21 1.011

Double bond: C3=N10

SMILES: CO/C(COC(F)(F)F)=N/CN